Conformers (computed, isolated molecules, atoms numbered as in the SMILES, hydrogens last, ±0.1 kcal/mol):

COC/C=C\[C@@H](C=O)c1ccccc1:

conformer: shape, ΔE (kcal/mol)
1: C1-O2-C3-C4 -70°; O2-C3-C4-C5 129°; C4-C5-C6-C7 169°; C5-C6-C7-O8 6°; C5-C6-C9-C10 134°, 0.00
2: C1-O2-C3-C4 66°; O2-C3-C4-C5 52°; C4-C5-C6-C7 134°; C5-C6-C7-O8 7°; C5-C6-C9-C10 -64°, 0.03
3: C1-O2-C3-C4 68°; O2-C3-C4-C5 47°; C4-C5-C6-C7 140°; C5-C6-C7-O8 7°; C5-C6-C9-C10 125°, 0.05
4: C1-O2-C3-C4 71°; O2-C3-C4-C5 -121°; C4-C5-C6-C7 145°; C5-C6-C7-O8 6°; C5-C6-C9-C10 -62°, 0.88
5: C1-O2-C3-C4 71°; O2-C3-C4-C5 -114°; C4-C5-C6-C7 118°; C5-C6-C7-O8 1°; C5-C6-C9-C10 106°, 0.93

COc1ccc([C@@H](C=O)/C=C/Br)cc1:

1: C1-O2-C3-C4 -180°; C5-C6-C7-C8 128°; C6-C7-C8-O9 125°; C6-C7-C10-C11 11°, 0.00
2: C1-O2-C3-C4 1°; C5-C6-C7-C8 128°; C6-C7-C8-O9 126°; C6-C7-C10-C11 11°, 0.01
3: C1-O2-C3-C4 179°; C5-C6-C7-C8 127°; C6-C7-C8-O9 115°; C6-C7-C10-C11 113°, 0.59
4: C1-O2-C3-C4 1°; C5-C6-C7-C8 126°; C6-C7-C8-O9 116°; C6-C7-C10-C11 116°, 0.65

COc1ccc([C@@H](C=O)/C=C\Br)cc1:

1: C1-O2-C3-C4 -179°; C5-C6-C7-C8 -55°; C6-C7-C8-O9 114°; C6-C7-C10-C11 92°, 0.00
2: C1-O2-C3-C4 -179°; C5-C6-C7-C8 130°; C6-C7-C8-O9 114°; C6-C7-C10-C11 94°, 0.07

COc1ccc([C@@H](C=O)/C=C/C(F)(F)F)cc1:

1: C1-O2-C3-C4 -180°; C5-C6-C7-C8 128°; C6-C7-C8-O9 125°; C6-C7-C10-C11 9°; C10-C11-C12-F13 -1°, 0.00
2: C1-O2-C3-C4 -180°; C5-C6-C7-C8 128°; C6-C7-C8-O9 114°; C6-C7-C10-C11 113°; C10-C11-C12-F13 -1°, 0.69
3: C1-O2-C3-C4 -180°; C5-C6-C7-C8 -55°; C6-C7-C8-O9 115°; C6-C7-C10-C11 113°; C10-C11-C12-F13 120°, 0.74
4: C1-O2-C3-C4 180°; C5-C6-C7-C8 119°; C6-C7-C8-O9 -144°; C6-C7-C10-C11 5°; C10-C11-C12-F13 -118°, 1.41

COc1ccc([C@@H](C=O)/C=C\C(F)(F)F)cc1:

1: C1-O2-C3-C4 -179°; C5-C6-C7-C8 -50°; C6-C7-C8-O9 114°; C6-C7-C10-C11 112°; C10-C11-C12-F13 -179°, 0.00
2: C1-O2-C3-C4 180°; C5-C6-C7-C8 -50°; C6-C7-C8-O9 113°; C6-C7-C10-C11 114°; C10-C11-C12-F13 179°, 0.01
3: C1-O2-C3-C4 179°; C5-C6-C7-C8 126°; C6-C7-C8-O9 111°; C6-C7-C10-C11 108°; C10-C11-C12-F13 64°, 0.06
4: C1-O2-C3-C4 1°; C5-C6-C7-C8 128°; C6-C7-C8-O9 114°; C6-C7-C10-C11 100°; C10-C11-C12-F13 -14°, 0.57
5: C1-O2-C3-C4 -180°; C5-C6-C7-C8 129°; C6-C7-C8-O9 113°; C6-C7-C10-C11 100°; C10-C11-C12-F13 106°, 0.61

COc1ccc([C@@H](C=O)/C=C/N(C)C)cc1:

1: C1-O2-C3-C4 -180°; C5-C6-C7-C8 -57°; C6-C7-C8-O9 127°; C6-C7-C10-C11 20°; C10-C11-N12-C13 9°, 0.00
2: C1-O2-C3-C4 0°; C5-C6-C7-C8 -127°; C6-C7-C8-O9 -112°; C6-C7-C10-C11 120°; C10-C11-N12-C13 -147°, 0.15
3: C1-O2-C3-C4 0°; C5-C6-C7-C8 44°; C6-C7-C8-O9 -115°; C6-C7-C10-C11 132°; C10-C11-N12-C13 8°, 0.16
4: C1-O2-C3-C4 -180°; C5-C6-C7-C8 -137°; C6-C7-C8-O9 -112°; C6-C7-C10-C11 123°; C10-C11-N12-C13 -9°, 0.18
5: C1-O2-C3-C4 0°; C5-C6-C7-C8 106°; C6-C7-C8-O9 -117°; C6-C7-C10-C11 129°; C10-C11-N12-C13 -8°, 0.79